Relaxed molecules, calculated positions (Å). Atoms in the order of the SMILES, hydrogens last

C#CC[C@@H](/C=C\Cc1ccccc1)OC=C:

atom	x (Å)	y (Å)	z (Å)
C1	-1.10	3.34	-2.28
C2	-0.34	3.42	-1.35
C3	0.57	3.50	-0.21
C4	0.75	2.14	0.48
C5	1.48	1.16	-0.39
C6	0.93	0.20	-1.14
C7	-0.53	-0.15	-1.24
C8	-0.79	-1.55	-0.74
C9	-0.34	-2.66	-1.45
C10	-0.56	-3.95	-0.97
C11	-1.24	-4.14	0.22
C12	-1.70	-3.04	0.94
C13	-1.48	-1.76	0.46
O14	1.52	2.44	1.64
C15	1.58	1.49	2.61
C16	1.03	0.27	2.60
H17	-1.77	3.29	-3.10
H18	1.54	3.86	-0.53
H19	0.18	4.20	0.53
H20	-0.23	1.76	0.79
H21	2.55	1.30	-0.41
H22	1.60	-0.42	-1.73
H23	-0.83	-0.07	-2.29
H24	-1.14	0.56	-0.69
H25	0.18	-2.52	-2.39
H26	-0.20	-4.80	-1.54
H27	-1.41	-5.14	0.60
H28	-2.23	-3.19	1.87
H29	-1.84	-0.90	1.02
H30	2.15	1.85	3.45
H31	0.49	-0.14	1.77
H32	1.18	-0.35	3.47

Double bonds: C5=C6, C15=C16
Triple bond: C1#C2
Aromatic bonds: C8:C9, C8:C13, C9:C10, C10:C11, C11:C12, C12:C13

Angles: C1–C2–C3 179°, C2–C3–C4 112°, C3–C4–C5 112°, C3–C4–O14 104°, C5–C4–O14 110°, C4–C5–C6 126°, C5–C6–C7 127°, C6–C7–C8 111°, C7–C8–C9 121°, C7–C8–C13 121°, C9–C8–C13 118°, C8–C9–C10 121°, C9–C10–C11 120°, C10–C11–C12 120°, C11–C12–C13 120°, C8–C13–C12 121°, C4–O14–C15 117°, O14–C15–C16 128°

C4 [C@@H]: H20, C5, O14 clockwise seen from C3
C5=C6 Z: C4 and C7 on the same side

FC/C(=C/c1cccs1)C1CC1:

atom	x (Å)	y (Å)	z (Å)
F1	-0.15	0.58	3.30
C2	-1.19	0.45	2.37
C3	-0.64	0.18	1.01
C4	-0.95	-0.98	0.41
C5	-0.52	-1.44	-0.90
C6	0.60	-1.14	-1.63
C7	0.67	-1.84	-2.86
C8	-0.41	-2.66	-3.06
S9	-1.50	-2.59	-1.74
C10	0.17	1.24	0.36
C11	0.45	2.56	1.02
C12	1.57	1.57	0.85
H13	-1.82	-0.37	2.71
H14	-1.75	1.38	2.40
H15	-1.60	-1.66	0.95
H16	1.38	-0.48	-1.27
H17	1.48	-1.75	-3.57
H18	-0.61	-3.30	-3.90
H19	0.06	1.28	-0.72
H20	0.44	3.43	0.39
H21	0.09	2.72	2.03
H22	1.91	1.06	1.74
H23	2.32	1.77	0.10

Double bond: C3=C4
Aromatic bonds: C5:C6, C5:S9, C6:C7, C7:C8, C8:S9

Angles: F1–C2–C3 110°, C2–C3–C4 119°, C2–C3–C10 118°, C4–C3–C10 123°, C3–C4–C5 127°, C4–C5–C6 131°, C4–C5–S9 119°, C6–C5–S9 110°, C5–C6–C7 113°, C6–C7–C8 113°, C7–C8–S9 111°, C5–S9–C8 92°, C3–C10–C11 122°, C3–C10–C12 121°, C11–C10–C12 60°, C10–C11–C12 61°, C10–C12–C11 60°

C3=C4 E: C2 and C5 on opposite sides

CC(=O)CC(=N)OCc1ccc([N+](=O)[O-])cc1:

atom	x (Å)	y (Å)	z (Å)
C1	1.05	-0.03	2.25
C2	1.98	1.15	2.18
O3	2.02	2.00	3.04
C4	2.88	1.26	0.95
C5	2.07	1.22	-0.32
N6	1.43	2.18	-0.84
O7	2.04	-0.02	-0.83
C8	1.13	-0.23	-1.94
C9	-0.25	-0.51	-1.42
C10	-1.22	0.49	-1.40
C11	-2.48	0.25	-0.87
C12	-2.75	-1.02	-0.37
N13	-4.07	-1.29	0.20
O14	-4.88	-0.37	0.21
O15	-4.28	-2.41	0.64
C16	-1.81	-2.04	-0.38
C17	-0.56	-1.77	-0.91
H18	0.31	0.04	1.45
H19	0.55	-0.04	3.21
H20	1.60	-0.96	2.09
H21	3.44	2.19	1.02
H22	3.58	0.42	0.95
H23	1.59	3.03	-0.31
H24	1.15	0.63	-2.59
H25	1.53	-1.10	-2.45
H26	-0.97	1.47	-1.78
H27	-3.24	1.01	-0.84
H28	-2.06	-3.00	0.02
H29	0.20	-2.55	-0.93

Double bonds: C2=O3, C5=N6, N13=O14
Aromatic bonds: C9:C10, C9:C17, C10:C11, C11:C12, C12:C16, C16:C17

Angles: C1–C2–O3 123°, C1–C2–C4 117°, O3–C2–C4 120°, C2–C4–C5 111°, C4–C5–N6 127°, C4–C5–O7 111°, N6–C5–O7 122°, C5–O7–C8 116°, O7–C8–C9 110°, C8–C9–C10 121°, C8–C9–C17 120°, C10–C9–C17 119°, C9–C10–C11 121°, C10–C11–C12 118°, C11–C12–N13 119°, C11–C12–C16 122°, N13–C12–C16 119°, C12–N13–O14 117°, C12–N13–O15 118°, O14–N13–O15 125°, C12–C16–C17 118°, C9–C17–C16 121°

C=C[C@@H](OC(=O)CCC#N)C1CC1:

atom	x (Å)	y (Å)	z (Å)
C1	1.44	-2.37	-1.92
C2	0.17	-2.15	-1.61
C3	-0.34	-1.09	-0.68
O4	0.80	-0.34	-0.19
C5	0.74	0.07	1.08
O6	-0.14	-0.18	1.86
C7	1.97	0.89	1.44
C8	1.66	1.88	2.55
C9	0.72	2.91	2.09
N10	-0.01	3.71	1.69
C11	-1.30	-0.16	-1.36
C12	-2.75	-0.53	-1.38
C13	-2.28	0.62	-0.53
H14	2.24	-1.78	-1.49
H15	1.71	-3.15	-2.62
H16	-0.62	-2.75	-2.06
H17	-0.83	-1.55	0.18
H18	2.73	0.19	1.78
H19	2.35	1.38	0.55
H20	1.21	1.37	3.40
H21	2.57	2.37	2.88
H22	-0.90	0.32	-2.24
H23	-3.32	-0.31	-2.27
H24	-3.04	-1.44	-0.87
H25	-2.52	1.62	-0.85
H26	-2.25	0.47	0.54

Double bonds: C1=C2, C5=O6
Triple bond: C9#N10

Angles: C1–C2–C3 126°, C2–C3–O4 108°, C2–C3–C11 112°, O4–C3–C11 110°, C3–O4–C5 116°, O4–C5–O6 126°, O4–C5–C7 111°, O6–C5–C7 123°, C5–C7–C8 111°, C7–C8–C9 111°, C8–C9–N10 178°, C3–C11–C12 118°, C3–C11–C13 119°, C12–C11–C13 60°, C11–C12–C13 60°, C11–C13–C12 60°

C3 [C@@H]: H17, O4, C11 clockwise seen from C2

COC(=O)CN(C=O)Cc1ccncc1:

atom	x (Å)	y (Å)	z (Å)
C1	2.92	-2.14	-2.42
O2	1.57	-1.91	-2.00
C3	1.43	-1.55	-0.72
O4	2.35	-1.39	0.04
C5	-0.03	-1.36	-0.38
N6	-0.22	-0.98	1.00
C7	-0.47	-1.94	1.92
O8	-0.64	-3.12	1.66
C9	0.12	0.37	1.39
C10	-0.79	1.41	0.78
C11	-0.29	2.64	0.37
C12	-1.16	3.58	-0.16
N13	-2.47	3.38	-0.32
C14	-2.94	2.19	0.06
C15	-2.15	1.18	0.61
H16	3.51	-1.24	-2.27
H17	3.35	-2.96	-1.85
H18	2.86	-2.39	-3.47
H19	-0.55	-2.30	-0.55
H20	-0.45	-0.61	-1.04
H21	-0.53	-1.54	2.94
H22	0.04	0.42	2.48
H23	1.16	0.59	1.13
H24	0.76	2.87	0.46
H25	-0.79	4.55	-0.48
H26	-4.00	2.03	-0.07
H27	-2.59	0.24	0.89

Double bonds: C3=O4, C7=O8
Aromatic bonds: C10:C11, C10:C15, C11:C12, C12:N13, N13:C14, C14:C15

Angles: C1–O2–C3 115°, O2–C3–O4 124°, O2–C3–C5 111°, O4–C3–C5 125°, C3–C5–N6 112°, C5–N6–C7 119°, C5–N6–C9 118°, C7–N6–C9 122°, N6–C7–O8 125°, N6–C9–C10 113°, C9–C10–C11 121°, C9–C10–C15 122°, C11–C10–C15 118°, C10–C11–C12 119°, C11–C12–N13 124°, C12–N13–C14 116°, N13–C14–C15 124°, C10–C15–C14 119°

C#C/C=C/C(=O)C[N+](=O)[O-]:

atom	x (Å)	y (Å)	z (Å)
C1	1.54	2.25	-2.83
C2	1.04	1.94	-1.77
C3	0.46	1.61	-0.52
C4	0.08	0.37	-0.19
C5	-0.52	0.13	1.14
O6	-0.72	1.01	1.95
C7	-0.96	-1.28	1.53
N8	-0.41	-2.31	0.61
O9	-1.12	-2.67	-0.32
O10	0.73	-2.69	0.82
H11	1.98	2.51	-3.76
H12	0.31	2.41	0.20
H13	0.22	-0.46	-0.87
H14	-2.04	-1.34	1.48
H15	-0.59	-1.49	2.53

Double bonds: C3=C4, C5=O6, N8=O9
Triple bond: C1#C2

Angles: C1–C2–C3 179°, C2–C3–C4 123°, C3–C4–C5 119°, C4–C5–O6 123°, C4–C5–C7 120°, O6–C5–C7 117°, C5–C7–N8 112°, C7–N8–O9 117°, C7–N8–O10 117°, O9–N8–O10 126°

C3=C4 E: C2 and C5 on opposite sides

O=C(F)CCC(=O)c1ccc(C(F)(F)F)cc1:

atom	x (Å)	y (Å)	z (Å)
O1	1.89	2.96	2.03
C2	2.07	2.23	2.95
F3	3.08	2.43	3.81
C4	1.25	1.04	3.35
C5	0.27	0.64	2.26
C6	1.00	0.07	1.06
O7	2.20	-0.11	1.09
C8	0.20	-0.28	-0.16
C9	0.88	-0.77	-1.27
C10	0.18	-1.11	-2.42
C11	-1.20	-0.97	-2.45
C12	-1.97	-1.39	-3.67
F13	-1.24	-1.26	-4.79
F14	-3.08	-0.66	-3.84
F15	-2.34	-2.67	-3.59
C16	-1.89	-0.48	-1.35
C17	-1.19	-0.13	-0.20
H18	0.72	1.31	4.27
H19	1.93	0.23	3.60
H20	-0.42	-0.11	2.63
H21	-0.32	1.50	1.95
H22	1.95	-0.87	-1.22
H23	0.71	-1.49	-3.29
H24	-2.96	-0.36	-1.39
H25	-1.73	0.25	0.65

Double bonds: O1=C2, C6=O7
Aromatic bonds: C8:C9, C8:C17, C9:C10, C10:C11, C11:C16, C16:C17

Angles: O1–C2–F3 121°, O1–C2–C4 128°, F3–C2–C4 111°, C2–C4–C5 112°, C4–C5–C6 111°, C5–C6–O7 121°, C5–C6–C8 118°, O7–C6–C8 121°, C6–C8–C9 118°, C6–C8–C17 122°, C9–C8–C17 120°, C8–C9–C10 120°, C9–C10–C11 120°, C10–C11–C12 120°, C10–C11–C16 121°, C12–C11–C16 119°, C11–C12–F13 112°, C11–C12–F14 112°, C11–C12–F15 111°, F13–C12–F14 107°, F13–C12–F15 107°, F14–C12–F15 107°, C11–C16–C17 120°, C8–C17–C16 120°

CCC(=S)Oc1ccccc1:

atom	x (Å)	y (Å)	z (Å)
C1	-3.04	-1.10	1.27
C2	-2.78	0.30	0.71
C3	-1.31	0.59	0.68
S4	-0.50	1.48	1.78
O5	-0.75	-0.03	-0.38
C6	0.63	0.08	-0.57
C7	1.45	-0.89	-0.02
C8	2.82	-0.82	-0.26
C9	3.34	0.21	-1.04
C10	2.49	1.16	-1.59
C11	1.12	1.10	-1.36
H12	-2.68	-1.17	2.29
H13	-4.10	-1.31	1.26
H14	-2.53	-1.85	0.67
H15	-3.16	0.37	-0.31
H16	-3.26	1.05	1.33
H17	1.03	-1.67	0.59
H18	3.48	-1.56	0.17
H19	4.40	0.26	-1.23
H20	2.89	1.96	-2.20
H21	0.44	1.83	-1.77

Double bond: C3=S4
Aromatic bonds: C6:C7, C6:C11, C7:C8, C8:C9, C9:C10, C10:C11

Angles: C1–C2–C3 111°, C2–C3–S4 125°, C2–C3–O5 110°, S4–C3–O5 125°, C3–O5–C6 119°, O5–C6–C7 118°, O5–C6–C11 119°, C7–C6–C11 122°, C6–C7–C8 119°, C7–C8–C9 120°, C8–C9–C10 120°, C9–C10–C11 121°, C6–C11–C10 118°